Distorted molecules: calculated positions (Å), displacements from the relaxed shape (Å), forces (kcal/mol/Å, ±0.2) and work on the way back, half of force times distance (kcal/mol); atoms in the order of the SMILES, hydrogens last

C=CC/C(COC(C)=O)=N\C

C1: at (-0.732, 2.500, 0.287); moved by (0.019, 0.030, 0.029); force (30.9, -22.0, -13.0); work (0.2)
C2: at (-1.810, 1.794, 0.700); moved by (0.015, -0.020, 0.006); force (0.8, 60.9, -8.2); work (0.6)
C3: at (-1.966, 0.360, 0.782); moved by (-0.003, 0.045, 0.022); force (-4.6, -90.5, 10.3); work (1.9)
C4: at (-0.731, -0.443, 0.279); moved by (0.006, -0.017, -0.010); force (-7.1, 43.0, 124.9); work (1.0)
C5: at (0.316, -0.750, 1.462); moved by (0.062, -0.007, 0.079); force (-75.9, -47.6, -88.4); work (5.7)
O6: at (1.350, -1.472, 0.918); moved by (-0.061, -0.071, 0.018); force (75.8, 33.8, -32.8); work (3.8)
C7: at (2.220, -0.630, 0.186); moved by (-0.052, -0.016, -0.037); force (13.3, 44.6, 4.0); work (0.8)
C8: at (3.381, -1.365, -0.538); moved by (0.053, 0.069, -0.093); force (-194.5, -187.3, 127.2); work (17.5)
O9: at (2.122, 0.616, 0.157); moved by (-0.057, 0.030, -0.020); force (-1.5, -82.8, 7.8); work (1.3)
N10: at (-0.444, -0.748, -0.856); moved by (0.027, 0.026, 0.045); force (-5.0, -25.3, -110.4); work (2.9)
C11: at (-1.444, -0.457, -1.980); moved by (-0.020, -0.018, -0.031); force (85.7, 92.5, 29.9); work (2.2)
H12: at (-0.713, 3.614, 0.286); moved by (0.025, 0.063, 0.036); force (-4.0, -25.5, 1.0); work (0.8)
H13: at (0.238, 1.963, -0.085); moved by (0.100, 0.006, 0.001); force (-44.5, 25.0, 18.6); work (2.1)
H14: at (-2.686, 2.378, 1.012); moved by (0.001, 0.006, -0.029); force (7.1, -4.8, -0.4); work (0.0)
H15: at (-2.785, -0.125, 0.175); moved by (0.046, -0.129, 0.000); force (5.4, 27.3, 12.4); work (1.6)
H16: at (-2.216, 0.021, 1.863); moved by (-0.037, -0.009, 0.069); force (11.5, 14.5, -35.2); work (1.5)
H17: at (-0.196, -1.433, 2.078); moved by (0.002, -0.006, -0.023); force (-11.9, -12.8, 27.8); work (0.3)
H18: at (0.500, 0.151, 1.877); moved by (-0.022, -0.032, -0.021); force (28.3, 62.4, 37.1); work (1.7)
H19: at (3.757, -2.254, 0.196); moved by (0.059, -0.050, -0.030); force (-19.3, 49.2, -34.7); work (1.3)
H20: at (2.896, -1.938, -1.314); moved by (0.021, -0.010, -0.010); force (5.4, 3.7, -16.0); work (-0.1)
H21: at (4.100, -0.839, -0.740); moved by (-0.035, -0.048, 0.037); force (167.2, 135.9, -58.4); work (7.3)
H22: at (-0.888, -0.483, -2.916); moved by (0.038, 0.041, -0.005); force (-4.0, -5.9, 2.1); work (0.2)
H23: at (-1.816, 0.616, -1.856); moved by (0.009, 0.045, -0.004); force (3.7, -33.9, -4.8); work (0.7)
H24: at (-2.175, -1.141, -1.930); moved by (0.080, 0.007, 0.012); force (-62.8, -54.4, -0.8); work (2.7)

Sum of the work: 58.1 kcal/mol. Energy above the relaxed shape: 56.4 kcal/mol

C[S@@](=O)[C@H]1N[C@H]1c1ccc(F)cc1

C1: at (3.106, 0.722, 1.610); moved by (0.011, 0.005, -0.011); force (0.0, -2.7, 18.7); work (0.1)
S2: at (1.360, 0.399, 1.497); moved by (0.021, 0.038, 0.000); force (-5.0, -40.7, -23.6); work (0.8)
O3: at (0.699, 0.916, 2.695); moved by (0.006, -0.038, 0.001); force (-6.2, 17.3, 16.9); work (0.3)
C4: at (1.009, 1.516, 0.141); moved by (-0.028, -0.005, -0.029); force (29.0, 22.1, 49.4); work (1.2)
N5: at (1.352, 1.041, -1.161); moved by (-0.012, 0.005, 0.007); force (12.9, -7.7, -17.2); work (0.2)
C6: at (-0.041, 1.248, -0.802); moved by (0.004, 0.015, -0.002); force (-33.0, -19.4, -18.9); work (0.2)
C7: at (-0.890, -0.001, -0.743); moved by (-0.002, -0.009, -0.045); force (-6.9, 24.4, 30.2); work (0.8)
C8: at (-1.877, -0.084, 0.277); moved by (-0.003, -0.007, -0.008); force (7.7, -12.9, -22.5); work (-0.1)
C9: at (-2.676, -1.219, 0.368); moved by (0.007, -0.017, -0.009); force (-6.4, 17.8, 20.8); work (0.3)
C10: at (-2.465, -2.239, -0.523); moved by (0.021, -0.008, 0.005); force (-29.6, -31.7, -0.7); work (0.2)
F11: at (-3.271, -3.360, -0.469); moved by (-0.007, -0.037, -0.024); force (15.3, 23.1, 2.6); work (0.5)
C12: at (-1.533, -2.186, -1.505); moved by (-0.019, -0.008, 0.004); force (32.6, 9.6, -26.5); work (0.4)
C13: at (-0.698, -1.046, -1.613); moved by (0.013, 0.001, -0.027); force (-24.8, -19.8, 11.1); work (0.3)
H14: at (3.576, 0.444, 0.681); moved by (0.002, 0.000, -0.001); force (3.0, -0.9, -7.2); work (0.0)
H15: at (3.207, 1.779, 1.830); moved by (-0.019, 0.005, -0.015); force (7.9, 2.8, 2.7); work (0.1)
H16: at (3.487, 0.086, 2.439); moved by (0.002, -0.025, 0.004); force (-5.9, 13.1, -12.9); work (0.2)
H17: at (1.254, 2.533, 0.461); moved by (0.015, -0.016, 0.007); force (-5.6, -1.3, -7.1); work (0.1)
H18: at (1.684, 1.803, -1.729); moved by (-0.018, 0.002, 0.011); force (4.8, 3.5, -4.3); work (0.1)
H19: at (-0.504, 2.134, -1.212); moved by (0.031, 0.024, -0.005); force (-5.2, 0.4, -1.4); work (0.1)
H20: at (-2.002, 0.721, 0.977); moved by (-0.011, -0.007, -0.021); force (0.1, 4.3, 3.4); work (0.1)
H21: at (-3.452, -1.297, 1.131); moved by (-0.008, -0.003, -0.006); force (6.8, -1.2, -6.2); work (0.0)
H22: at (-1.426, -3.003, -2.208); moved by (-0.034, 0.007, -0.021); force (-0.8, 0.6, 4.1); work (0.0)
H23: at (0.081, -0.996, -2.334); moved by (0.009, -0.009, -0.005); force (9.2, -0.8, -11.6); work (-0.1)

Sum of the work: 5.6 kcal/mol. Energy above the relaxed shape: 5.6 kcal/mol

COc1ccc(CN=C=S)cc1

C1: at (-1.846, -3.205, -0.464); moved by (0.000, 0.000, 0.000); force (-0.6, -1.8, 0.1); work (0.0)
O2: at (-1.573, -2.045, -1.224); moved by (0.000, 0.000, 0.000); force (1.3, 2.1, 0.7); work (0.0)
C3: at (-0.935, -1.029, -0.589); moved by (0.000, 0.000, 0.000); force (-1.0, -1.1, -0.9); work (0.0)
C4: at (-0.540, -1.059, 0.743); moved by (0.000, 0.000, 0.000); force (-0.2, 0.4, 0.4); work (0.0)
C5: at (0.101, 0.053, 1.290); moved by (0.000, 0.000, 0.000); force (0.9, 0.3, 1.1); work (0.0)
C6: at (0.349, 1.187, 0.533); moved by (0.000, 0.000, 0.000); force (2.0, -1.3, -2.3); work (0.0)
C7: at (1.048, 2.376, 1.128); moved by (0.000, 0.000, 0.000); force (-4.4, 4.8, 17.4); work (0.0)
N8: at (2.373, 2.564, 0.586); moved by (0.000, 0.000, 0.000); force (-284.3, 60.9, 365.6); work (0.0)
C9: at (2.961, 2.400, -0.266); moved by (-0.080, 0.023, 0.117); force (333.1, -75.3, -438.9); work (39.9)
S10: at (4.014, 2.181, -1.609); moved by (0.000, 0.000, 0.000); force (-48.5, 8.9, 58.2); work (0.0)
C11: at (-0.048, 1.198, -0.808); moved by (0.000, 0.000, 0.000); force (0.0, 0.7, -0.2); work (0.0)
C12: at (-0.682, 0.105, -1.367); moved by (0.000, 0.000, 0.000); force (-0.1, 0.3, 0.1); work (0.0)
H13: at (-0.923, -3.683, -0.128); moved by (0.000, 0.000, 0.000); force (-0.1, 0.4, 0.0); work (0.0)
H14: at (-2.471, -2.974, 0.400); moved by (0.000, 0.000, 0.000); force (-0.1, 0.1, -0.1); work (0.0)
H15: at (-2.381, -3.878, -1.126); moved by (0.000, 0.000, 0.000); force (0.5, 0.4, 0.3); work (0.0)
H16: at (-0.718, -1.925, 1.361); moved by (0.000, 0.000, 0.000); force (0.1, 0.3, -0.1); work (0.0)
H17: at (0.409, 0.024, 2.328); moved by (0.000, 0.000, 0.000); force (-0.1, -0.2, -0.3); work (0.0)
H18: at (0.488, 3.294, 0.942); moved by (0.000, 0.000, 0.000); force (2.3, -0.3, -0.3); work (0.0)
H19: at (1.142, 2.262, 2.207); moved by (0.000, 0.000, 0.000); force (-1.4, 0.3, -0.6); work (0.0)
H20: at (0.146, 2.069, -1.420); moved by (0.000, 0.000, 0.000); force (0.2, -0.1, -0.4); work (0.0)
H21: at (-0.994, 0.104, -2.401); moved by (0.000, 0.000, 0.000); force (0.2, 0.1, 0.3); work (0.0)

Sum of the work: 39.9 kcal/mol. Energy above the relaxed shape: 35.5 kcal/mol

Clc1ccc([C@@H]2CN=NN2)cc1

Cl1: at (-1.400, -3.394, -2.656); moved by (0.000, 0.000, 0.000); force (-3.6, -6.9, 1.2); work (0.0)
C2: at (-0.873, -2.022, -1.745); moved by (0.000, 0.000, 0.000); force (21.3, 25.4, -48.7); work (0.0)
C3: at (-1.100, -1.983, -0.374); moved by (0.000, 0.000, 0.000); force (3.9, 5.7, -6.2); work (0.0)
C4: at (-0.680, -0.877, 0.352); moved by (0.000, 0.000, 0.000); force (0.2, 0.5, 0.5); work (0.0)
C5: at (-0.036, 0.189, -0.278); moved by (0.000, 0.000, 0.000); force (-2.5, -7.3, -6.8); work (0.0)
C6: at (0.445, 1.384, 0.505); moved by (0.000, 0.000, 0.000); force (0.8, 1.3, -1.1); work (0.0)
C7: at (1.616, 1.092, 1.454); moved by (0.000, 0.000, 0.000); force (-0.1, 0.5, 0.1); work (0.0)
N8: at (0.979, 0.921, 2.780); moved by (0.000, 0.000, 0.000); force (-0.9, 0.0, 0.0); work (0.0)
N9: at (-0.190, 1.342, 2.741); moved by (0.000, 0.000, 0.000); force (0.9, -0.2, -0.3); work (0.0)
N10: at (-0.517, 1.867, 1.499); moved by (0.000, 0.000, 0.000); force (-0.2, -0.3, -0.3); work (0.0)
C11: at (0.179, 0.126, -1.653); moved by (0.000, 0.000, 0.000); force (-4.1, -26.2, -51.2); work (0.0)
C12: at (-0.215, -0.981, -2.522); moved by (0.020, -0.006, -0.128); force (-39.7, 11.3, 259.9); work (17.1)
H13: at (-1.600, -2.808, 0.111); moved by (0.000, 0.000, 0.000); force (0.3, -0.2, -1.7); work (0.0)
H14: at (-0.857, -0.849, 1.419); moved by (0.000, 0.000, 0.000); force (-0.1, -0.1, 0.4); work (0.0)
H15: at (0.694, 2.191, -0.181); moved by (0.000, 0.000, 0.000); force (-0.1, -0.5, 0.2); work (0.0)
H16: at (2.178, 0.198, 1.201); moved by (0.000, 0.000, 0.000); force (0.2, -0.4, -0.1); work (0.0)
H17: at (2.300, 1.937, 1.528); moved by (0.000, 0.000, 0.000); force (-0.3, -0.2, -0.1); work (0.0)
H18: at (-1.500, 1.738, 1.307); moved by (0.000, 0.000, 0.000); force (0.1, 0.1, 0.2); work (0.0)
H19: at (0.671, 0.948, -2.156); moved by (0.000, 0.000, 0.000); force (1.2, 3.9, 3.6); work (0.0)
H20: at (-0.073, -1.021, -3.461); moved by (0.000, 0.000, 0.000); force (22.7, -6.6, -149.8); work (0.0)

Sum of the work: 17.1 kcal/mol. Energy above the relaxed shape: 15.9 kcal/mol

CN(C)/C=C/CCO

C1: at (-1.939, 1.181, 0.582); moved by (-0.005, 0.007, -0.068); force (-19.7, 19.1, 87.2); work (2.8)
N2: at (-0.671, 1.553, 0.016); moved by (0.019, 0.047, 0.020); force (-11.1, -80.5, 42.9); work (1.6)
C3: at (-0.814, 2.484, -0.951); moved by (-0.010, -0.097, 0.020); force (-65.2, 133.8, -51.0); work (6.7)
C4: at (0.156, 0.462, -0.330); moved by (0.057, 0.023, 0.076); force (6.3, -77.2, -17.4); work (1.4)
C5: at (-0.173, -0.973, -0.144); moved by (-0.093, -0.110, -0.018); force (151.9, 149.3, -76.8); work (14.6)
C6: at (0.975, -1.922, -0.576); moved by (0.045, -0.016, -0.082); force (-119.0, -62.5, 113.1); work (6.8)
C7: at (1.839, -2.368, 0.610); moved by (0.093, -0.016, -0.105); force (-245.1, -18.0, 51.8); work (14.0)
O8: at (2.397, -1.475, 1.307); moved by (-0.086, -0.193, 0.031); force (105.7, 167.5, 70.2); work (19.6)
H9: at (-2.650, 0.610, 0.021); moved by (-0.035, -0.011, 0.030); force (-0.2, -10.3, -27.8); work (0.4)
H10: at (-1.812, 0.562, 1.557); moved by (-0.074, -0.004, 0.026); force (1.0, 27.0, -34.4); work (0.5)
H11: at (-2.499, 2.147, 0.873); moved by (-0.077, 0.055, -0.095); force (22.5, -32.8, -7.7); work (1.4)
H12: at (0.126, 2.717, -1.300); moved by (-0.055, -0.097, 0.071); force (47.3, 13.9, -29.4); work (3.0)
H13: at (-1.254, 3.592, -0.628); moved by (-0.058, 0.122, -0.148); force (25.7, -62.5, 3.5); work (4.8)
H14: at (-1.511, 2.350, -1.823); moved by (-0.044, 0.027, -0.017); force (12.9, -21.8, 13.2); work (0.7)
H15: at (1.136, 0.742, -0.928); moved by (0.174, 0.004, 0.064); force (-50.8, -11.6, 29.8); work (3.5)
H16: at (-0.952, -1.113, 0.453); moved by (-0.008, 0.073, 0.011); force (-73.3, -37.5, 51.2); work (0.8)
H17: at (1.643, -1.570, -1.182); moved by (0.027, -0.059, 0.064); force (69.3, 58.6, -99.4); work (4.0)
H18: at (0.395, -2.785, -0.943); moved by (-0.042, -0.004, -0.019); force (22.0, -1.0, -7.3); work (0.4)
H19: at (2.496, -3.025, 0.458); moved by (0.019, 0.079, 0.035); force (111.9, -129.1, -49.6); work (4.9)
H20: at (1.115, -2.809, 1.499); moved by (0.033, -0.011, 0.036); force (11.4, -12.9, -59.1); work (0.8)
H21: at (1.939, -0.624, 1.347); moved by (0.065, -0.083, -0.013); force (-3.3, -11.5, -2.9); work (-0.4)

Sum of the work: 92.2 kcal/mol. Energy above the relaxed shape: 91.4 kcal/mol